Geometry (computed, isolated molecules, Å, at the energy minimum):

27
C7H16N2O2
H -0.0511 0.3282 -1.7054
N -0.1632 0.9681 1.0544
H 1.3945 -0.3895 1.6073
H 1.5053 1.3573 -0.2236
N -2.9857 1.3367 1.0461
H -0.0682 -0.4175 2.6110
C 0.6921 1.8714 0.3087
H -1.9788 1.7853 -0.7972
H -2.9365 0.3082 -0.7645
H 2.0922 -3.5104 -0.5851
O 0.6893 -1.2758 -0.6351
H 3.0850 -3.0397 -1.9845
C 2.5031 -2.6737 -1.1466
C 0.6007 0.2276 2.0442
H -1.1386 -1.0484 -1.5723
H 3.1327 -2.0994 -0.4705
H -2.3298 1.8279 1.6414
H 1.0565 0.9357 2.7366
H 0.1087 2.4356 -0.4173
C 1.3836 -1.8153 -1.6548
H 1.1426 2.5829 0.9995
H -3.7393 1.9732 0.8283
C -0.4133 -0.4440 -1.0274
C -2.2799 0.9401 -0.1642
H -1.3786 -0.6830 0.8581
O 1.1179 -1.6214 -2.8125
C -1.0412 0.1400 0.2255

Structure: CC(=O)OC[C@H](CN)N(C)C

16
C5H6F2N2O
C 1.8745 0.9135 -1.9046
C -1.1283 -0.9560 1.7926
H -0.6798 -1.9442 1.9042
F 2.0089 -0.1174 -2.7837
H -0.9906 -0.4204 2.7304
C -0.4514 -0.2336 0.6753
H 1.4673 -1.2105 0.2048
N -0.2570 1.3989 -0.8625
N -1.0052 0.8670 0.1131
C 0.7474 -0.4319 0.0295
O -2.5330 -1.0272 1.6034
H -2.7037 -1.5824 0.8392
C 0.8140 0.6162 -0.9104
H 1.6615 1.8213 -2.4636
H -1.9058 1.2579 0.3232
F 3.0811 1.0487 -1.2909

Structure: OCc1cc(C(F)F)n[nH]1

18
C7H10O
H -0.6944 -0.1021 -2.5808
H 0.2201 0.0293 2.6779
H -1.0694 -0.9720 3.3560
C 0.0435 -1.1020 0.3589
C -0.1198 -0.9980 2.8245
C -0.1379 1.7438 -1.6869
H -0.6736 -2.6833 1.4957
H 1.6000 -1.8035 3.2103
H -1.5872 0.2821 -1.1098
C 0.2028 2.3341 -2.8309
H -0.0690 2.2971 -0.7568
C -0.6036 0.3218 -1.5788
H 0.1485 1.8037 -3.7727
O 0.7631 -1.7193 3.6715
C 0.3562 -0.5124 -0.7663
C -0.2869 -1.6704 1.4916
H 0.5402 3.3600 -2.8570
H 1.3675 -0.6088 -1.1463

Structure: C=CCC=C=CCO

32
C16H16
H -0.7976 0.0011 -2.8784
C -1.3226 -0.0231 2.2119
C 2.4511 0.3103 -3.6891
C 1.6519 -0.9595 -3.5560
C -0.3279 -0.5268 -2.0579
C 0.8635 -1.8639 0.0507
C 0.9306 -1.1015 -2.2462
C -0.4908 2.1448 2.8949
H -1.8806 3.4103 3.9378
H 1.3353 -2.3911 0.8703
H -3.7225 1.7597 3.8260
C -0.3895 -1.2897 0.2382
H 2.3256 -1.8086 -3.6970
C -1.0980 -1.3713 1.5659
C 2.5582 1.2615 -2.7635
H -1.9483 -0.1558 -0.7054
C -1.7253 2.4538 3.4590
C -2.7581 1.5271 3.3967
H 2.0521 1.1840 -1.8109
H -3.3636 -0.4210 2.7294
H 0.6647 0.6879 1.8254
H 0.3168 2.8624 2.9349
C -2.5550 0.2975 2.7762
C -0.9771 -0.6171 -0.8352
C -0.2932 0.9177 2.2744
H 0.9347 -1.0067 -4.3799
H 2.9758 0.4297 -4.6309
H 2.4934 -2.2196 -1.3004
H -2.0644 -1.8627 1.4382
H 3.1584 2.1416 -2.9430
C 1.5164 -1.7695 -1.1762
H -0.5140 -2.0018 2.2402

Structure: C=CCc1ccc(Cc2ccccc2)cc1

16
C4H8NO2P
H 0.7505 2.6423 1.0005
C -0.1850 2.2333 0.6207
H -2.5868 0.5239 0.4714
C -1.7559 0.0213 -0.0236
H 1.6737 0.7776 -0.6239
O 1.4462 -3.5214 -0.4717
P -0.2372 0.4199 0.9311
H 2.3629 -1.4463 -1.2396
H -1.6939 0.3731 -1.0527
N 0.9139 -2.4750 -0.1227
O -0.0691 -2.3942 0.6058
C 1.5201 -1.2502 -0.5978
H -1.9374 -1.0485 -0.0081
H -0.2877 2.4871 -0.4348
H -0.9987 2.7013 1.1736
C 1.0843 -0.0441 -0.2283

Structure: CP(C)/C=C\[N+](=O)[O-]

28
C9H17NO
H -0.8492 -1.2626 -2.8181
H 2.8150 -1.8014 -2.1673
H -0.4045 2.4590 0.3818
C -1.3375 2.0812 0.8070
H -2.4910 2.1931 2.6039
C 0.2220 -1.0748 -2.7699
H -0.5009 -3.2818 -1.3033
H -0.6228 2.8830 4.1126
H 0.4811 2.9172 2.7405
H 0.4908 -1.1496 0.7124
C 2.2997 -1.2540 -1.3778
H -0.2238 1.3876 3.2753
H 2.7213 -1.5644 -0.4208
C -1.5970 2.6577 2.1888
C 0.7971 -1.5428 -1.4421
H 0.7076 -1.6070 -3.5882
C 0.5615 -3.0450 -1.2555
H 1.0733 -3.5984 -2.0429
H -2.1212 2.3667 0.1008
O -1.7304 -0.1315 1.6631
C 0.1485 -0.8435 -0.2833
C -1.2886 0.5744 0.7867
H 0.9464 -3.3891 -0.2946
H 0.3772 -0.0061 -2.9067
H 2.4980 -0.1908 -1.5129
H -1.8040 3.7239 2.0879
N -0.7464 0.0503 -0.4116
C -0.4221 2.4489 3.1345

Structure: CCCC(=O)/N=C/C(C)(C)C